Calculated positions (bohr) and forces (hartree/bohr, ±0.00018), distorted molecules. Atoms in the order of the SMILES, hydrogens last

OCC[C@@H]1CCC=C[C@H]1C1CCC1

Energy above the relaxed shape: 0.3209 hartree

atom x y z Fx Fy Fz
O1 3.884 -4.377 1.984 -0.0078 -0.2347 -0.0811
C2 4.379 -2.337 3.014 0.0875 0.1422 0.0714
C3 2.338 -0.407 2.512 -0.0176 -0.1265 0.0122
C4 1.809 -0.195 -0.104 -0.0361 0.0491 -0.0996
C5 3.948 1.318 -1.669 -0.0216 -0.0215 0.0697
C6 3.615 1.390 -4.312 -0.0796 0.0097 -0.0475
C7 0.752 2.245 -4.943 0.5175 -0.0373 -0.4256
C8 -0.656 2.320 -3.535 -0.5715 0.0586 0.5150
C9 -0.739 1.464 -0.655 0.0518 0.0037 0.0012
C10 -2.897 -0.138 -0.120 -0.0635 -0.0185 0.0569
C11 -3.762 -1.025 2.878 0.0098 0.0524 -0.0200
C12 -6.492 -0.543 1.985 -0.0663 -0.0784 0.0229
C13 -5.709 0.899 -0.157 0.0393 0.0993 -0.0483
H14 5.165 -5.998 2.207 -0.0498 0.0787 -0.0035
H15 4.708 -2.543 5.057 -0.0018 0.0088 0.0042
H16 6.145 -1.498 2.224 0.0022 0.0005 0.0081
H17 2.748 1.105 3.433 0.0275 0.1053 0.0527
H18 0.847 -1.343 3.568 -0.0167 0.0077 -0.0044
H19 1.427 -2.093 -1.029 0.0092 0.0221 0.0106
H20 5.641 0.526 -1.106 0.0419 -0.0238 0.0039
H21 4.154 3.157 -0.942 -0.0096 0.0294 0.0149
H22 4.603 2.717 -5.385 0.0296 0.0176 -0.0099
H23 3.732 -0.399 -5.099 0.0119 -0.0364 -0.0209
H24 0.524 3.133 -6.647 0.0005 0.0109 -0.0479
H25 -2.834 3.410 -3.964 0.0583 -0.0322 0.0097
H26 -0.888 3.085 0.783 0.0100 -0.0129 -0.0281
H27 -2.750 -1.963 -1.013 -0.0051 -0.0045 -0.0133
H28 -3.180 0.426 4.346 -0.0060 -0.0141 -0.0194
H29 -3.115 -2.815 3.484 0.0010 -0.0209 0.0043
H30 -7.621 -2.286 1.154 0.0316 0.0185 0.0209
H31 -7.990 0.152 3.305 0.0206 0.0051 -0.0068
H32 -5.888 3.105 0.250 0.0190 -0.0387 0.0002
H33 -6.502 0.991 -2.037 -0.0160 -0.0190 -0.0026

Bond to hydrogen, length, relaxed length, force on H away from its neighbour:
O1–H14 2.078 1.811 -0.0925
C2–H15 2.080 2.066 0.0030
C2–H16 2.109 2.066 -0.0010
C3–H17 1.817 2.069 0.1205
C3–H18 2.053 2.057 0.0064
C4–H19 2.146 2.070 -0.0258
C5–H20 1.952 2.060 0.0471
C5–H21 1.988 2.070 0.0316
C6–H22 1.972 2.063 0.0321
C6–H23 1.958 2.068 0.0424
C7–H24 1.935 2.046 0.0471
C8–H25 2.473 2.047 -0.0672
C9–H26 2.172 2.080 -0.0289
C10–H27 2.037 2.066 0.0095
C11–H28 2.145 2.063 -0.0244
C11–H29 1.997 2.058 0.0204
C12–H30 2.237 2.056 -0.0381
C12–H31 2.114 2.056 -0.0172
C13–H32 2.250 2.064 -0.0394
C13–H33 2.042 2.056 0.0077

C[S@@](=O)C#CCCCl

Energy above the relaxed shape: 0.0194 hartree

atom x y z Fx Fy Fz
C1 -0.895 -5.981 0.130 0.0117 0.0149 -0.0468
S2 0.852 -4.100 2.327 -0.0383 0.0143 0.0208
O3 3.524 -4.315 1.899 0.0360 -0.0098 -0.0113
C4 -0.095 -1.182 1.112 -0.0083 0.0065 -0.0055
C5 -0.726 0.942 0.483 0.0167 -0.0562 0.0196
C6 -1.179 3.448 -0.169 -0.0337 0.0471 -0.0476
C7 1.184 4.865 -0.787 0.0426 0.0103 -0.0127
Cl8 0.620 8.205 -1.787 0.0009 -0.0303 0.0109
H9 -2.931 -5.466 0.211 0.0166 -0.0038 -0.0027
H10 -0.560 -7.952 0.457 -0.0011 -0.0093 0.0124
H11 0.049 -5.636 -1.812 -0.0226 0.0002 0.0276
H12 -2.466 3.626 -1.832 0.0096 -0.0087 0.0055
H13 -2.252 4.471 1.180 -0.0056 0.0069 0.0235
H14 2.283 3.970 -2.398 -0.0165 0.0123 0.0206
H15 2.438 4.907 0.900 -0.0079 0.0055 -0.0141

Bond to hydrogen, length, relaxed length, force on H away from its neighbour:
C1–H9 2.102 2.056 -0.0171
C1–H10 2.026 2.054 0.0109
C1–H11 2.187 2.056 -0.0342
C6–H12 2.110 2.059 -0.0109
C6–H13 2.004 2.059 0.0223
C7–H14 2.146 2.051 -0.0290
C7–H15 2.102 2.051 -0.0159

N#C/C=C/[C@@H]1C[C@H]1c1ccccc1

Energy above the relaxed shape: 0.0692 hartree

atom x y z Fx Fy Fz
N1 1.943 2.507 -10.994 0.0169 0.0179 -0.0365
C2 1.236 1.608 -9.171 -0.0377 -0.0365 0.0730
C3 0.119 0.425 -6.802 0.0377 0.0856 -0.0441
C4 -0.222 1.848 -4.766 -0.0074 -0.0338 0.0208
C5 -1.178 0.863 -2.348 -0.0218 -0.0262 -0.0107
C6 -2.944 2.596 -0.756 0.0284 -0.1068 0.0408
C7 -0.212 1.765 0.100 -0.0013 0.0323 0.0117
C8 0.376 0.078 2.312 0.0134 -0.0387 -0.0330
C9 -1.406 -0.263 4.180 -0.0089 -0.0109 0.0450
C10 -1.006 -1.909 6.191 0.0916 -0.0152 -0.0436
C11 1.409 -3.316 6.249 -0.0905 0.0132 0.0330
C12 2.997 -3.287 4.346 -0.0459 0.0916 -0.0886
C13 2.524 -1.618 2.206 -0.0646 0.0213 0.0726
H14 -0.242 -1.425 -6.924 -0.0150 -0.0675 -0.0019
H15 0.261 3.736 -4.709 0.0110 0.0395 -0.0066
H16 -1.693 -1.175 -2.413 0.0025 0.0174 0.0022
H17 -4.460 1.455 0.254 0.0175 0.0261 -0.0187
H18 -3.234 4.325 -1.508 -0.0115 0.0541 -0.0142
H19 1.166 3.285 0.039 -0.0012 0.0020 -0.0075
H20 -3.121 0.788 4.401 -0.0054 0.0106 -0.0135
H21 -2.172 -2.131 7.710 -0.0345 -0.0024 0.0334
H22 1.628 -4.670 7.688 0.0052 -0.0103 0.0215
H23 4.563 -4.220 4.143 0.0859 -0.0614 0.0019
H24 3.717 -1.362 0.716 0.0355 -0.0018 -0.0371

Bond to hydrogen, length, relaxed length, force on H away from its neighbour:
C3–H14 1.889 2.044 0.0691
C4–H15 1.950 2.049 0.0408
C5–H16 2.103 2.044 -0.0175
C6–H17 2.149 2.039 -0.0350
C6–H18 1.908 2.040 0.0564
C7–H19 2.053 2.046 0.0009
C9–H20 2.024 2.043 0.0086
C10–H21 1.928 2.043 0.0475
C11–H22 1.988 2.043 0.0232
C12–H23 1.834 2.043 0.1044
C13–H24 1.926 2.045 0.0505

Cl[C@@H](CCBr)[C@H]1CO1

Energy above the relaxed shape: 0.0706 hartree

atom x y z Fx Fy Fz
Cl1 -0.279 1.641 -3.678 -0.0017 0.0006 -0.0212
C2 0.206 0.036 -0.830 0.0670 0.0899 0.0579
C3 -1.391 1.497 1.206 0.0168 -0.0427 0.0418
C4 -0.891 4.289 1.772 0.1502 -0.0908 -0.2170
Br5 2.628 4.759 2.879 -0.0104 0.0008 0.0011
C6 -0.345 -2.559 -1.000 -0.0284 -0.0735 -0.0199
C7 1.701 -4.409 -1.398 -0.0165 -0.0466 -0.0437
O8 0.607 -4.246 0.966 -0.0070 0.0281 0.0189
H9 2.402 0.327 -0.339 -0.0489 -0.0068 -0.0091
H10 -3.312 1.210 0.632 -0.0164 0.0063 -0.0044
H11 -1.244 0.339 3.071 0.0019 0.0181 -0.0298
H12 -1.970 4.907 2.925 -0.1354 0.0858 0.1475
H13 -0.958 5.174 -0.276 -0.0018 -0.0039 0.0494
H14 -2.303 -2.947 -1.737 0.0216 -0.0043 0.0116
H15 1.235 -6.328 -2.297 0.0069 0.0333 0.0064
H16 3.617 -3.815 -1.803 0.0021 0.0056 0.0106

Bond to hydrogen, length, relaxed length, force on H away from its neighbour:
C2–H9 2.269 2.056 -0.0502
C3–H10 2.025 2.067 0.0159
C3–H11 2.200 2.063 -0.0347
C4–H12 1.696 2.048 0.2177
C4–H13 2.232 2.051 -0.0468
C6–H14 2.128 2.049 -0.0231
C7–H15 2.170 2.042 -0.0336
C7–H16 2.046 2.046 0.0015